**Bond dissociation enthalpies, calculated (gas phase, 298.15 K, from a machine-learned potential, ±1.9 kJ/mol)**

COc1ncns1:

bond,radicals formed,bond dissociation enthalpy (kJ/mol)
C-O,methyl radical ([CH3]) + [O]c1ncns1,277.6
C-H,[CH2]Oc1ncns1 + hydrogen atom ([H]),418.4
C-O,methoxy radical (C[O]) + [c]1ncns1,444.8
C-H,COc1n[c]ns1 + hydrogen atom ([H]),470.8

COc1ncon1:

bond,radicals formed,bond dissociation enthalpy (kJ/mol)
C-O,methyl radical ([CH3]) + [O]c1ncon1,304.7
C-H,[CH2]Oc1ncon1 + hydrogen atom ([H]),419.4
C-O,methoxy radical (C[O]) + [c]1ncon1,467.2
C-H,COc1n[c]on1 + hydrogen atom ([H]),497.1

COc1ncsn1:

bond,radicals formed,bond dissociation enthalpy (kJ/mol)
C-O,methyl radical ([CH3]) + [O]c1ncsn1,299.6
C-H,[CH2]Oc1ncsn1 + hydrogen atom ([H]),416.1
C-O,methoxy radical (C[O]) + [c]1ncsn1,454.2
C-H,COc1n[c]sn1 + hydrogen atom ([H]),471.6

COc1nnc(C)[nH]1:

bond,radicals formed,bond dissociation enthalpy (kJ/mol)
C-O,methyl radical ([CH3]) + Cc1nnc([O])[nH]1,250.2
N-H,COC1=NN=C(C)[N]1 + hydrogen atom ([H]),379.9
C-H,[CH2]c1nnc(OC)[nH]1 + hydrogen atom ([H]),380.2
C-H,[CH2]Oc1nnc(C)[nH]1 + hydrogen atom ([H]),417.7
C-O,methoxy radical (C[O]) + Cc1nn[c][nH]1,462.7
C-C,COc1nn[c][nH]1 + methyl radical ([CH3]),467.9

COc1nnc(F)s1:

bond,radicals formed,bond dissociation enthalpy (kJ/mol)
C-O,methyl radical ([CH3]) + [O]c1nnc(F)s1,260.3
C-H,[CH2]Oc1nnc(F)s1 + hydrogen atom ([H]),420.4
C-O,methoxy radical (C[O]) + Fc1nn[c]s1,443.1
C-F,COc1nn[c]s1 + fluorine atom ([F]),512.7

COc1nnc(S)[nH]1:

bond,radicals formed,bond dissociation enthalpy (kJ/mol)
C-O,methyl radical ([CH3]) + [O]c1nnc(S)[nH]1,241.8
S-H,COc1nnc([S])[nH]1 + hydrogen atom ([H]),320.3
N-H,COC1=NN=C(S)[N]1 + hydrogen atom ([H]),355.8
C-S,COc1nn[c][nH]1 + sulfanyl radical ([SH]),386.8
C-H,[CH2]Oc1nnc(S)[nH]1 + hydrogen atom ([H]),418.8
C-O,methoxy radical (C[O]) + Sc1nn[c][nH]1,464.3